Isomers, computed (gas phase, 298.15 K)

**C5H9ClN2O (±0.8 kJ/mol)**

isomer: enthalpy above the lowest of these (kJ/mol)
CC(=O)NC/C=N\CCl: 19.1
CC(=O)NC/C=N/CCl: 0.0

**C5H11NO4S (±2 kJ/mol)**

CCS(=O)(=O)NCC(=O)OC: 27.1
CCS(=O)(=O)NCOC(C)=O: 0.0

**C11H15NO4 (±1.1 kJ/mol)**

CC(=O)O[C@@H](O)[C@@H](O)Cc1ccc(N)cc1: 1.4
CC(=O)O[C@@H](O)[C@H](O)Cc1ccc(N)cc1: 0.0

**C5H9NO4 (±1.9 kJ/mol)**

CO[C@@H]1CO[C@@H]([N+](=O)[O-])C1: 82.6
CO[C@@H]1CO[C@@H](ON=O)C1: 71.4
CO[C@@H]1C[C@@H]([N+](=O)[O-])CO1: 58.9
O=[N+]([O-])[C@@H]1CO[C@@H](CO)C1: 44.9
O=[N+]([O-])[C@@H]1C[C@@H](CO)CO1: 42.1
O=[N+]([O-])[C@@H]1CCC[C@H](O)O1: 0.0

**C14H14N4 (±1.2 kJ/mol)**

C(=C/[C@@H]1CCc2cnncc2C1)/c1ccnnc1: 8.0
C(=C\[C@@H]1CCc2cnncc2C1)/c1ccnnc1: 0.0

**C9H8O2 (±0.9 kJ/mol)**

O=C(O)/C=C\c1ccccc1: 22.4
O=C(O)/C=C/c1ccccc1: 0.0